**Bond dissociation enthalpies, computed (isolated molecules, 298.15 K, some bonds left out, from a machine-learned potential, ±0.02 eV)**

Cc1ccc(C2NC(=O)C2O)cc1:

| bond | radicals formed | bond dissociation enthalpy (eV) |
| --- | --- | --- |
| C-H | Cc1c[c]c(C2NC(=O)C2O)cc1 + [H] | 4.891 |
| C-H | Cc1[c]cc(C2NC(=O)C2O)cc1 + [H] | 4.885 |
| C-C | [CH3] + O=C1NC(c2cc[c]cc2)C1O | 4.499 |
| C-C | Cc1cc[c]cc1 + O=C1N[CH]C1O | 4.487 |
| O-H | Cc1ccc(C2NC(=O)C2[O])cc1 + [H] | 4.375 |
| C-O | Cc1ccc(C2[CH]C(=O)N2)cc1 + [OH] | 4.104 |
| C-H | Cc1ccc(C2NC(=O)[C]2O)cc1 + [H] | 3.992 |
| C-H | [CH2]c1ccc(C2NC(=O)C2O)cc1 + [H] | 3.883 |
| C-H | Cc1ccc([C]2NC(=O)C2O)cc1 + [H] | 3.787 |

CN(C)C1CCC(C(=O)O)CC1C(C)(C)C:

| bond | radicals formed | bond dissociation enthalpy (eV) |
| --- | --- | --- |
| C-O | CN(C)C1CCC([C]=O)CC1C(C)(C)C + [OH] | 4.731 |
| O-H | CN(C)C1CCC(C([O])=O)CC1C(C)(C)C + [H] | 4.718 |
| C-H | [CH2]C(C)(C)C1CC(C(=O)O)CCC1N(C)C + [H] | 4.383 |
| C-H | CN(C)C1C[CH]C(C(=O)O)CC1C(C)(C)C + [H] | 4.320 |
| C-H | CN(C)C1CCC(C(=O)O)[CH]C1C(C)(C)C + [H] | 4.316 |
| C-H | CN(C)C1[CH]CC(C(=O)O)CC1C(C)(C)C + [H] | 4.288 |
| C-H | CN(C)[C]1CCC(C(=O)O)CC1C(C)(C)C + [H] | 4.060 |
| C-C | CN(C)C1CC[CH]CC1C(C)(C)C + O=[C]O | 3.990 |
| C-H | [CH2]N(C)C1CCC(C(=O)O)CC1C(C)(C)C + [H] | 3.929 |
| C-H | CN(C)C1CC[C](C(=O)O)CC1C(C)(C)C + [H] | 3.928 |
| C-C | C[C](C)C1CC(C(=O)O)CCC1N(C)C + [CH3] | 3.573 |
| C-C | CN(C)C1[CH]CC(C(=O)O)CC1 + C[C](C)C | 3.504 |
| C-N | [CH3] + C[N]C1CCC(C(=O)O)CC1C(C)(C)C | 3.289 |
| C-N | C[N]C + CC(C)(C)C1[CH]CCC(C(=O)O)C1 | 3.237 |

C=CC(OC=CCO)P(C)C:

| bond | radicals formed | bond dissociation enthalpy (eV) |
| --- | --- | --- |
| C-H | C=CC(OC=[C]CO)P(C)C + [H] | 4.894 |
| C-H | [CH]=CC(OC=CCO)P(C)C + [H] | 4.875 |
| C-H | C=[C]C(OC=CCO)P(C)C + [H] | 4.720 |
| C-H | C=CC(O[C]=CCO)P(C)C + [H] | 4.702 |
| O-H | C=CC(OC=CC[O])P(C)C + [H] | 4.573 |
| C-C | [CH]=COC(C=C)P(C)C + [CH2]O | 4.271 |
| C-H | [CH2]P(C)C(C=C)OC=CCO + [H] | 4.248 |
| C-C | [CH]=C + CP(C)[CH]OC=CCO | 4.113 |
| C-O | C=CC([O])P(C)C + [CH]=CCO | 3.906 |
| C-H | C=C[C](OC=CCO)P(C)C + [H] | 3.576 |
| C-O | [CH2]C=COC(C=C)P(C)C + [OH] | 3.349 |
| C-H | C=CC(OC=C[CH]O)P(C)C + [H] | 3.328 |
| C-P | C=CC(OC=CCO)[P]C + [CH3] | 3.263 |
| C-P | C=C[CH]OC=CCO + C[P]C | 2.392 |
| C-O | C=C[CH]P(C)C + [O]C=CCO | 2.034 |

C#CCc1ccc(CC=C)cc1:

| bond | radicals formed | bond dissociation enthalpy (eV) |
| --- | --- | --- |
| C-H | [C]#CCc1ccc(CC=C)cc1 + [H] | 5.775 |
| C-H | C#CCc1c[c]c(CC=C)cc1 + [H] | 4.889 |
| C-H | C#CCc1[c]cc(CC=C)cc1 + [H] | 4.852 |
| C-C | [C]#C + [CH2]c1ccc(CC=C)cc1 | 4.833 |
| C-H | [CH]=CCc1ccc(CC#C)cc1 + [H] | 4.829 |
| C-H | C#CCc1ccc(C[C]=C)cc1 + [H] | 4.673 |
| C-C | C#C[CH2] + C=CCc1cc[c]cc1 | 3.934 |
| C-C | C#CCc1cc[c]cc1 + [CH2]C=C | 3.837 |
| C-C | C#CCc1ccc([CH2])cc1 + [CH]=C | 3.828 |
| C-H | C#CCc1ccc([CH]C=C)cc1 + [H] | 3.517 |
| C-H | C#C[CH]c1ccc(CC=C)cc1 + [H] | 3.415 |

C=Cc1cnc(C(=O)O)cn1:

| bond | radicals formed | bond dissociation enthalpy (eV) |
| --- | --- | --- |
| C-C | [CH]=C + O=C(O)c1cn[c]cn1 | 4.954 |
| O-H | C=Cc1cnc(C([O])=O)cn1 + [H] | 4.873 |
| C-O | C=Cc1cnc([C]=O)cn1 + [OH] | 4.845 |
| C-H | [CH]=Cc1cnc(C(=O)O)cn1 + [H] | 4.844 |
| C-H | C=Cc1cnc(C(=O)O)[c]n1 + [H] | 4.749 |
| C-H | C=Cc1[c]nc(C(=O)O)cn1 + [H] | 4.694 |
| C-H | C=[C]c1cnc(C(=O)O)cn1 + [H] | 4.550 |
| C-C | C=Cc1cn[c]cn1 + O=[C]O | 4.403 |